Conformers, computed (isolated molecules, atoms numbered as in the SMILES, hydrogens last, ±0.004 eV):

O=C(N/C=C/[C@@H]1CSC[C@@H]1/C=N/O)c1ccccc1:

{"conformer": "1", "shape": "O1-C2-N3-C4 0°; C2-N3-C4-C5 173°; C4-C5-C6-C7 15°; C9-C10-C11-N12 126°; C11-N12-O13-H30 179°", "energy_above_the_lowest_ev": 0.000}
{"conformer": "2", "shape": "O1-C2-N3-C4 0°; C2-N3-C4-C5 -174°; C4-C5-C6-C7 -7°; C9-C10-C11-N12 127°; C11-N12-O13-H30 179°", "energy_above_the_lowest_ev": 0.002}
{"conformer": "3", "shape": "O1-C2-N3-C4 2°; C2-N3-C4-C5 -177°; C4-C5-C6-C7 18°; C9-C10-C11-N12 127°; C11-N12-O13-H30 179°", "energy_above_the_lowest_ev": 0.003}
{"conformer": "4", "shape": "O1-C2-N3-C4 0°; C2-N3-C4-C5 -176°; C4-C5-C6-C7 -125°; C9-C10-C11-N12 -3°; C11-N12-O13-H30 180°", "energy_above_the_lowest_ev": 0.009}
{"conformer": "5", "shape": "O1-C2-N3-C4 0°; C2-N3-C4-C5 -179°; C4-C5-C6-C7 10°; C9-C10-C11-N12 2°; C11-N12-O13-H30 -179°", "energy_above_the_lowest_ev": 0.017}

O=C(N/C=C/[C@@H]1CSC[C@H]1/C=N\O)c1ccccc1:

{"conformer": "1", "shape": "O1-C2-N3-C4 0°; C2-N3-C4-C5 175°; C4-C5-C6-C7 -120°; C9-C10-C11-N12 -83°; C11-N12-O13-H30 -178°", "energy_above_the_lowest_ev": 0.000}
{"conformer": "2", "shape": "O1-C2-N3-C4 -1°; C2-N3-C4-C5 177°; C4-C5-C6-C7 -130°; C9-C10-C11-N12 -165°; C11-N12-O13-H30 179°", "energy_above_the_lowest_ev": 0.017}
{"conformer": "3", "shape": "O1-C2-N3-C4 0°; C2-N3-C4-C5 175°; C4-C5-C6-C7 -10°; C9-C10-C11-N12 -135°; C11-N12-O13-H30 176°", "energy_above_the_lowest_ev": 0.049}
{"conformer": "4", "shape": "O1-C2-N3-C4 -2°; C2-N3-C4-C5 -3°; C4-C5-C6-C7 -119°; C9-C10-C11-N12 -79°; C11-N12-O13-H30 -177°", "energy_above_the_lowest_ev": 0.079}

O=C(N/C=C\c1cccc(F)c1)c1ccccc1:

{"conformer": "1", "shape": "O1-C2-N3-C4 2°; C2-N3-C4-C5 177°; C4-C5-C6-C7 -141°; O1-C2-C13-C14 158°", "energy_above_the_lowest_ev": 0.000}
{"conformer": "2", "shape": "O1-C2-N3-C4 -5°; C2-N3-C4-C5 178°; C4-C5-C6-C7 -41°; O1-C2-C13-C14 -19°", "energy_above_the_lowest_ev": 0.006}
{"conformer": "3", "shape": "O1-C2-N3-C4 5°; C2-N3-C4-C5 -178°; C4-C5-C6-C7 -141°; O1-C2-C13-C14 19°", "energy_above_the_lowest_ev": 0.008}
{"conformer": "4", "shape": "O1-C2-N3-C4 158°; C2-N3-C4-C5 -178°; C4-C5-C6-C7 -34°; O1-C2-C13-C14 139°", "energy_above_the_lowest_ev": 0.154}
{"conformer": "5", "shape": "O1-C2-N3-C4 -162°; C2-N3-C4-C5 174°; C4-C5-C6-C7 -45°; O1-C2-C13-C14 -134°", "energy_above_the_lowest_ev": 0.186}

O=C(N/C=C\c1cncnc1)[C@@H]1CCCOC1:

{"conformer": "1", "shape": "O1-C2-N3-C4 -4°; C2-N3-C4-C5 -180°; C4-C5-C6-C7 142°; O1-C2-C12-C13 56°; C2 on C12 equatorial", "energy_above_the_lowest_ev": 0.000}
{"conformer": "2", "shape": "O1-C2-N3-C4 3°; C2-N3-C4-C5 -178°; C4-C5-C6-C7 41°; O1-C2-C12-C13 93°; C2 on C12 equatorial", "energy_above_the_lowest_ev": 0.010}
{"conformer": "3", "shape": "O1-C2-N3-C4 6°; C2-N3-C4-C5 179°; C4-C5-C6-C7 -142°; O1-C2-C12-C13 -4°; C2 on C12 axial", "energy_above_the_lowest_ev": 0.049}
{"conformer": "4", "shape": "O1-C2-N3-C4 4°; C2-N3-C4-C5 -180°; C4-C5-C6-C7 -142°; O1-C2-C12-C13 -127°; C2 on C12 equatorial", "energy_above_the_lowest_ev": 0.063}
{"conformer": "5", "shape": "O1-C2-N3-C4 177°; C2-N3-C4-C5 177°; C4-C5-C6-C7 144°; O1-C2-C12-C13 101°; C2 on C12 equatorial", "energy_above_the_lowest_ev": 0.114}